## Enthalpies of homolysis (calculated, isolated molecules, 298.15 K, some bonds left out, ±0.6 kcal/mol)

### CC(C)(C)COC(=O)C(O)[N+](=O)[O-]

bond	radicals formed	enthalpy of homolysis (kcal/mol)
O-H	CC(C)(C)COC(=O)C([O])[N+](=O)[O-] + [H] (hydrogen atom)	111.4
C-O	CC(C)(C)C[O] + O=[C]C(O)[N+](=O)[O-]	103.1
C-H	[CH2]C(C)(C)COC(=O)C(O)[N+](=O)[O-] + [H] (hydrogen atom)	102.6
C-H	CC(C)(C)[CH]OC(=O)C(O)[N+](=O)[O-] + [H] (hydrogen atom)	100.1
C-O	CC(C)(C)COC(=O)[CH][N+](=O)[O-] + [OH] (hydroxyl radical)	98.1
C-O	[CH2]C(C)(C)C + [O]C(=O)C(O)[N+](=O)[O-]	97.3
C-H	CC(C)(C)COC(=O)[C](O)[N+](=O)[O-] + [H] (hydrogen atom)	90.7
C-C	C[C](C)C (tert-butyl radical) + [CH2]OC(=O)C(O)[N+](=O)[O-]	90.2
C-C	[CH3] (methyl radical) + C[C](C)COC(=O)C(O)[N+](=O)[O-]	87.5
C-C	CC(C)(C)CO[C]=O + O=[N+]([O-])[CH]O	77.3
C-N	CC(C)(C)COC(=O)[CH]O + O=[N+][O-]	44.6

### CC(C)(C)COC(=O)C(O)c1ccccc1

bond	radicals formed	enthalpy of homolysis (kcal/mol)
C-H	CC(C)(C)COC(=O)C(O)c1cc[c]cc1 + [H] (hydrogen atom)	112.9
C-H	CC(C)(C)COC(=O)C(O)c1[c]cccc1 + [H] (hydrogen atom)	112.9
C-H	CC(C)(C)COC(=O)C(O)c1c[c]ccc1 + [H] (hydrogen atom)	112.2
O-H	CC(C)(C)COC(=O)C([O])c1ccccc1 + [H] (hydrogen atom)	110.8
C-O	CC(C)(C)C[O] + O=[C]C(O)c1ccccc1	102.5
C-H	[CH2]C(C)(C)COC(=O)C(O)c1ccccc1 + [H] (hydrogen atom)	102.3
C-H	CC(C)(C)[CH]OC(=O)C(O)c1ccccc1 + [H] (hydrogen atom)	99.4
C-C	C[C](C)C (tert-butyl radical) + [CH2]OC(=O)C(O)c1ccccc1	89.3
C-C	CC(C)(C)COC(=O)[CH]O + [c]1ccccc1 (phenyl radical)	88.5
C-C	[CH3] (methyl radical) + C[C](C)COC(=O)C(O)c1ccccc1	88.0
C-O	CC(C)(C)COC(=O)[CH]c1ccccc1 + [OH] (hydroxyl radical)	80.7
C-C	CC(C)(C)CO[C]=O + O[CH]c1ccccc1	78.8
C-H	CC(C)(C)COC(=O)[C](O)c1ccccc1 + [H] (hydrogen atom)	76.6

### CC(C)C(O)C(=O)OCBr

bond	radicals formed	enthalpy of homolysis (kcal/mol)
O-H	CC(C)C([O])C(=O)OCBr + [H] (hydrogen atom)	110.1
C-H	[CH2]C(C)C(O)C(=O)OCBr + [H] (hydrogen atom)	102.5
C-H	CC(C)C(O)C(=O)O[CH]Br + [H] (hydrogen atom)	100.1
C-O	CC(C)C(O)[C]=O + [O]CBr	97.9
C-H	C[C](C)C(O)C(=O)OCBr + [H] (hydrogen atom)	97.3
C-C	CC(C)[CH]O + O=[C]OCBr	92.3
C-C	[CH3] (methyl radical) + C[CH]C(O)C(=O)OCBr	90.0
C-O	CC(C)[CH]C(=O)OCBr + [OH] (hydroxyl radical)	89.9
C-O	CC(C)C(O)C([O])=O + [CH2]Br	89.0
C-H	CC(C)[C](O)C(=O)OCBr + [H] (hydrogen atom)	82.9
C-C	C[CH]C (isopropyl radical) + O=C([CH]O)OCBr	74.7
C-Br	[CH2]OC(=O)C(O)C(C)C + [Br] (bromine atom)	68.3

### CC(C)C(O)C(=O)OCC(=O)O

bond	radicals formed	enthalpy of homolysis (kcal/mol)
O-H	CC(C)C(O)C(=O)OCC([O])=O + [H] (hydrogen atom)	111.8
O-H	CC(C)C([O])C(=O)OCC(=O)O + [H] (hydrogen atom)	110.9
C-O	CC(C)C(O)C(=O)OC[C]=O + [OH] (hydroxyl radical)	109.5
C-H	[CH2]C(C)C(O)C(=O)OCC(=O)O + [H] (hydrogen atom)	104.1
C-O	CC(C)C(O)[C]=O + [O]CC(=O)O	102.7
C-H	C[C](C)C(O)C(=O)OCC(=O)O + [H] (hydrogen atom)	98.2
C-H	CC(C)C(O)C(=O)O[CH]C(=O)O + [H] (hydrogen atom)	93.9
C-C	CC(C)[CH]O + O=[C]OCC(=O)O	93.1
C-O	CC(C)[CH]C(=O)OCC(=O)O + [OH] (hydroxyl radical)	90.7
C-C	[CH2]OC(=O)C(O)C(C)C + O=[C]O	90.3
C-C	[CH3] (methyl radical) + C[CH]C(O)C(=O)OCC(=O)O	89.8
C-O	CC(C)C(O)C([O])=O + [CH2]C(=O)O	85.4
C-H	CC(C)[C](O)C(=O)OCC(=O)O + [H] (hydrogen atom)	84.4
C-C	C[CH]C (isopropyl radical) + O=C(O)COC(=O)[CH]O	75.2

### CC(C)C(O)C(=O)OCC(C)(C)C

bond	radicals formed	enthalpy of homolysis (kcal/mol)
O-H	CC(C)C([O])C(=O)OCC(C)(C)C + [H] (hydrogen atom)	110.2
C-H	[CH2]C(C)(C)COC(=O)C(O)C(C)C + [H] (hydrogen atom)	102.7
C-H	[CH2]C(C)C(O)C(=O)OCC(C)(C)C + [H] (hydrogen atom)	102.4
C-O	CC(C)C(O)[C]=O + CC(C)(C)C[O]	101.7
C-H	CC(C)C(O)C(=O)O[CH]C(C)(C)C + [H] (hydrogen atom)	99.2
C-H	C[C](C)C(O)C(=O)OCC(C)(C)C + [H] (hydrogen atom)	97.7
C-O	CC(C)C(O)C([O])=O + [CH2]C(C)(C)C	93.8
C-O	CC(C)[CH]C(=O)OCC(C)(C)C + [OH] (hydroxyl radical)	91.6
C-C	CC(C)[CH]O + CC(C)(C)CO[C]=O	91.4
C-C	[CH3] (methyl radical) + C[CH]C(O)C(=O)OCC(C)(C)C	90.0
C-C	[CH2]OC(=O)C(O)C(C)C + C[C](C)C (tert-butyl radical)	88.6
C-C	C[C](C)COC(=O)C(O)C(C)C + [CH3] (methyl radical)	88.3
C-H	CC(C)[C](O)C(=O)OCC(C)(C)C + [H] (hydrogen atom)	84.1
C-C	C[CH]C (isopropyl radical) + CC(C)(C)COC(=O)[CH]O	75.3

### CC(C)C(O)C(=O)OCC(F)(F)F

bond	radicals formed	enthalpy of homolysis (kcal/mol)
C-F	CC(C)C(O)C(=O)OC[C](F)F + [F] (fluorine atom)	126.7
O-H	CC(C)C([O])C(=O)OCC(F)(F)F + [H] (hydrogen atom)	110.0
C-H	[CH2]C(C)C(O)C(=O)OCC(F)(F)F + [H] (hydrogen atom)	102.1
C-O	CC(C)C(O)[C]=O + [O]CC(F)(F)F	101.0
C-H	CC(C)C(O)C(=O)O[CH]C(F)(F)F + [H] (hydrogen atom)	100.5
C-H	C[C](C)C(O)C(=O)OCC(F)(F)F + [H] (hydrogen atom)	97.7
C-C	[CH2]OC(=O)C(O)C(C)C + F[C](F)F	96.3
C-C	CC(C)[CH]O + O=[C]OCC(F)(F)F	92.4
C-C	[CH3] (methyl radical) + C[CH]C(O)C(=O)OCC(F)(F)F	90.2
C-O	CC(C)[CH]C(=O)OCC(F)(F)F + [OH] (hydroxyl radical)	90.1
C-O	CC(C)C(O)C([O])=O + [CH2]C(F)(F)F	89.8
C-H	CC(C)[C](O)C(=O)OCC(F)(F)F + [H] (hydrogen atom)	82.9
C-C	C[CH]C (isopropyl radical) + O=C([CH]O)OCC(F)(F)F	74.7

### CC(C)C(O)C(=O)OCC(N)=O

bond	radicals formed	enthalpy of homolysis (kcal/mol)
N-H	CC(C)C(O)C(=O)OCC([NH])=O + [H] (hydrogen atom)	115.1
O-H	CC(C)C([O])C(=O)OCC(N)=O + [H] (hydrogen atom)	109.2
C-H	[CH2]C(C)C(O)C(=O)OCC(N)=O + [H] (hydrogen atom)	101.3
C-N	CC(C)C(O)C(=O)OC[C]=O + [NH2] (amino radical)	99.9
C-O	CC(C)C(O)[C]=O + NC(=O)C[O]	99.3
C-H	C[C](C)C(O)C(=O)OCC(N)=O + [H] (hydrogen atom)	97.4
C-H	CC(C)C(O)C(=O)O[CH]C(N)=O + [H] (hydrogen atom)	93.5
C-C	CC(C)[CH]O + NC(=O)CO[C]=O	91.5
C-O	CC(C)[CH]C(=O)OCC(N)=O + [OH] (hydroxyl radical)	90.2
C-C	[CH3] (methyl radical) + C[CH]C(O)C(=O)OCC(N)=O	90.0
C-O	CC(C)C(O)C([O])=O + [CH2]C(N)=O	87.0
C-C	[CH2]OC(=O)C(O)C(C)C + N[C]=O	86.0
C-H	CC(C)[C](O)C(=O)OCC(N)=O + [H] (hydrogen atom)	83.3
C-C	C[CH]C (isopropyl radical) + NC(=O)COC(=O)[CH]O	74.7

### CC(C)C(O)C(=O)OCC1CC1

bond	radicals formed	enthalpy of homolysis (kcal/mol)
O-H	CC(C)C([O])C(=O)OCC1CC1 + [H] (hydrogen atom)	111.0
C-H	CC(C)C(O)C(=O)OCC1[CH]C1 + [H] (hydrogen atom)	109.1
C-H	CC(C)C(O)C(=O)OC[C]1CC1 + [H] (hydrogen atom)	108.3
C-H	[CH2]C(C)C(O)C(=O)OCC1CC1 + [H] (hydrogen atom)	102.6
C-O	CC(C)C(O)[C]=O + [O]CC1CC1	102.2
C-C	[CH2]OC(=O)C(O)C(C)C + [CH]1CC1	100.0
C-H	C[C](C)C(O)C(=O)OCC1CC1 + [H] (hydrogen atom)	97.6
C-H	CC(C)C(O)C(=O)O[CH]C1CC1 + [H] (hydrogen atom)	97.0
C-O	CC(C)[CH]C(=O)OCC1CC1 + [OH] (hydroxyl radical)	91.5
C-C	CC(C)[CH]O + O=[C]OCC1CC1	91.5
C-C	[CH3] (methyl radical) + C[CH]C(O)C(=O)OCC1CC1	90.5
C-O	CC(C)C(O)C([O])=O + [CH2]C1CC1	90.2
C-H	CC(C)[C](O)C(=O)OCC1CC1 + [H] (hydrogen atom)	84.2
C-C	C[CH]C (isopropyl radical) + O=C([CH]O)OCC1CC1	75.4